**Calculated heats of reaction (gas phase, 298.15 K, ±3 kJ/mol)**

reaction: heat of reaction (kJ/mol); ΔG (kJ/mol)
COc1cocc1N + O[N+](=O)[O-] -> COc1coc([N+](=O)[O-])c1N + O: -137.2; -129.5
COc1cocc1N + O[N+](=O)[O-] -> COc1c(N)coc1[N+](=O)[O-] + O: -102.9; -97.9